Relaxed molecules, computed positions (Å). Atoms in the order of the SMILES, hydrogens last

# C=C/C=C(/C=O)[S@@](C)=O

atom x y z
C1 0.438 -2.364 -2.075
C2 0.560 -1.196 -1.428
C3 -0.568 -0.644 -0.707
C4 -0.651 0.485 0.030
C5 -1.946 0.818 0.639
O6 -2.148 1.798 1.323
S7 0.634 1.719 0.227
C8 0.902 1.436 1.983
O9 1.860 1.254 -0.460
H10 1.266 -2.793 -2.619
H11 -0.495 -2.914 -2.069
H12 1.486 -0.643 -1.424
H13 -1.487 -1.225 -0.768
H14 -2.751 0.091 0.430
H15 1.691 2.123 2.278
H16 1.226 0.406 2.116
H17 -0.016 1.650 2.524

# C[S@@](=O)[C@@H]1CC[C@H]([C@@H]2CO2)C1=O

atom x y z
C1 -0.948 -2.944 1.213
S2 -1.353 -1.200 1.283
O3 -1.837 -0.918 2.654
C4 0.393 -0.613 1.241
C5 0.413 0.868 1.603
C6 0.150 1.585 0.271
C7 0.920 0.758 -0.757
C8 0.423 0.781 -2.175
C9 -0.322 1.913 -2.721
O10 -0.994 0.707 -2.339
C11 0.890 -0.663 -0.194
O12 1.196 -1.659 -0.801
H13 -1.889 -3.486 1.177
H14 -0.399 -3.198 2.118
H15 -0.354 -3.137 0.321
H16 0.956 -1.266 1.906
H17 1.402 1.126 1.984
H18 -0.317 1.103 2.375
H19 -0.914 1.549 0.032
H20 0.462 2.626 0.297
H21 1.976 1.051 -0.759
H22 0.974 0.146 -2.859
H23 -0.532 2.766 -2.088
H24 -0.298 2.104 -3.785

# CC(C)(C)[C@@H]1N[C@H]1S(C)(=O)=O

atom x y z
C1 0.097 0.769 2.338
C2 0.002 -0.494 1.485
C3 1.378 -1.139 1.351
C4 -0.966 -1.489 2.123
C5 -0.576 -0.104 0.140
N6 -0.472 -1.053 -0.974
C7 0.258 0.214 -1.039
S8 -0.346 1.478 -2.103
C9 0.344 1.053 -3.670
O10 -1.771 1.317 -2.191
O11 0.221 2.726 -1.689
H12 -0.887 1.220 2.479
H13 0.505 0.534 3.321
H14 0.744 1.510 1.867
H15 1.353 -1.965 0.642
H16 1.697 -1.525 2.319
H17 2.126 -0.416 1.024
H18 -1.963 -1.056 2.217
H19 -0.623 -1.767 3.121
H20 -1.038 -2.392 1.519
H21 -1.512 0.444 0.195
H22 -1.312 -0.974 -1.541
H23 1.338 0.159 -1.004
H24 1.427 1.104 -3.606
H25 0.008 0.057 -3.948
H26 -0.029 1.792 -4.375

# O=C(O)/C=C/[C@@H](O)F

atom x y z
O1 1.827 -1.666 1.117
C2 1.499 -0.514 1.247
O3 2.103 0.326 2.109
C4 0.409 0.163 0.510
C5 -0.263 -0.503 -0.425
C6 -1.380 0.086 -1.217
O7 -1.441 1.446 -1.024
F8 -1.150 -0.191 -2.558
H9 2.798 -0.185 2.543
H10 0.191 1.193 0.747
H11 -0.016 -1.534 -0.640
H12 -2.332 -0.399 -0.984
H13 -2.246 1.778 -1.426

# CO/C=C/Cc1ccc(OC)cc1

atom x y z
C1 3.456 -1.273 2.863
O2 3.645 -1.994 1.662
C3 3.078 -1.450 0.558
C4 2.366 -0.323 0.471
C5 1.779 0.140 -0.830
C6 0.271 0.203 -0.798
C7 -0.484 -0.927 -0.463
C8 -1.864 -0.885 -0.435
C9 -2.536 0.302 -0.738
O10 -3.895 0.244 -0.683
C11 -4.595 1.428 -1.005
C12 -1.808 1.439 -1.066
C13 -0.412 1.374 -1.092
H14 3.953 -1.840 3.642
H15 3.897 -0.277 2.790
H16 2.393 -1.177 3.095
H17 3.277 -2.063 -0.311
H18 2.163 0.280 1.345
H19 2.103 -0.534 -1.628
H20 2.163 1.131 -1.083
H21 0.027 -1.849 -0.214
H22 -2.448 -1.758 -0.177
H23 -4.350 2.234 -0.312
H24 -5.649 1.186 -0.920
H25 -4.377 1.750 -2.025
H26 -2.299 2.371 -1.299
H27 0.146 2.265 -1.349

# CC(C)/N=C\C=C/C(F)F

atom x y z
C1 -0.689 -2.276 0.699
C2 -1.160 -0.840 0.888
C3 -2.583 -0.787 1.417
N4 -1.139 -0.183 -0.415
C5 -0.127 0.493 -0.797
C6 1.127 0.729 -0.071
C7 2.164 1.437 -0.538
C8 2.242 2.117 -1.861
F9 2.435 3.450 -1.670
F10 3.332 1.657 -2.533
H11 -0.762 -2.826 1.637
H12 -1.312 -2.771 -0.045
H13 0.345 -2.308 0.356
H14 -0.506 -0.340 1.609
H15 -2.643 -1.266 2.395
H16 -3.253 -1.303 0.731
H17 -2.922 0.242 1.515
H18 -0.210 0.931 -1.787
H19 1.229 0.290 0.911
H20 3.056 1.558 0.064
H21 1.377 1.994 -2.505